Calculated bond dissociation enthalpies (gas phase, 298.15 K, machine-learned potential, ±0.5 kcal/mol)

CSSCc1ccc([N+](=O)[O-])cc1:

bond: radicals formed | bond dissociation enthalpy (kcal/mol)
- C-S: [CH3] + O=[N+]([O-])c1ccc(CS[S])cc1 | 60.5
- S-S: C[S] + O=[N+]([O-])c1ccc(C[S])cc1 | 67.2
- C-S: CS[S] + [CH2]c1ccc([N+](=O)[O-])cc1 | 47.5
- C-C: [CH2]SSC + O=[N+]([O-])c1cc[c]cc1 | 99.5
- C-H: [CH2]SSCc1ccc([N+](=O)[O-])cc1 + [H] | 96.2
- C-H: CSS[CH]c1ccc([N+](=O)[O-])cc1 + [H] | 85.2
- C-H: CSSCc1[c]cc([N+](=O)[O-])cc1 + [H] | 113.8
- C-H: CSSCc1c[c]c([N+](=O)[O-])cc1 + [H] | 115.6
- C-N: CSSCc1cc[c]cc1 + O=[N+][O-] | 73.7

CC(Cl)C1CO1:

- C-C: [CH3] + Cl[CH]C1CO1 | 88.2
- C-Cl: C[CH]C1CO1 + [Cl] | 82.3
- C-C: C[CH]Cl + [CH]1CO1 | 94.1
- C-H: [CH2]C(Cl)C1CO1 + [H] | 102.4
- C-H: C[C](Cl)C1CO1 + [H] | 95.2
- C-H: CC(Cl)[C]1CO1 + [H] | 102.2
- C-H: CC(Cl)C1[CH]O1 + [H] | 104.4

CC(C)C1CC(Cc2ccccc2)C(=O)O1:

- C-C: [CH3] + C[CH]C1CC(Cc2ccccc2)C(=O)O1 | 89.7
- C-C: C[CH]C + O=C1O[CH]CC1Cc1ccccc1 | 88.9
- C-C: CC(C)C1C[CH]C(=O)O1 + [CH2]c1ccccc1 | 74.1
- C-C: [CH2]C1CC(C(C)C)OC1=O + [c]1ccccc1 | 104.4
- C-H: [CH2]C(C)C1CC(Cc2ccccc2)C(=O)O1 + [H] | 102.2
- C-H: C[C](C)C1CC(Cc2ccccc2)C(=O)O1 + [H] | 97.9
- C-H: CC(C)[C]1CC(Cc2ccccc2)C(=O)O1 + [H] | 96.4
- C-H: CC(C)C1[CH]C(Cc2ccccc2)C(=O)O1 + [H] | 100.0
- C-H: CC(C)C1C[C](Cc2ccccc2)C(=O)O1 + [H] | 91.2
- C-H: CC(C)C1CC([CH]c2ccccc2)C(=O)O1 + [H] | 90.4
- C-H: CC(C)C1CC(Cc2[c]cccc2)C(=O)O1 + [H] | 112.3
- C-H: CC(C)C1CC(Cc2c[c]ccc2)C(=O)O1 + [H] | 112.6
- C-H: CC(C)C1CC(Cc2cc[c]cc2)C(=O)O1 + [H] | 112.9

C=NOC(=O)CC(=C)C:

- N-O: C=[N] + C=C(C)CC([O])=O | 49.2
- C-O: C=N[O] + C=C(C)C[C]=O | 71.3
- C-C: C=NO[C]=O + [CH2]C(=C)C | 77.6
- C-C: [CH2]C(=O)ON=C + C=[C]C | 94.4
- C-C: C=[C]CC(=O)ON=C + [CH3] | 100.9
- C-H: [CH]=NOC(=O)CC(=C)C + [H] | 104.6
- C-H: C=NOC(=O)[CH]C(=C)C + [H] | 83.3
- C-H: [CH]=C(C)CC(=O)ON=C + [H] | 112.2
- C-H: [CH2]C(=C)CC(=O)ON=C + [H] | 89.1

CN(C)NC(N)=S:

- C-N: [CH3] + C[N]NC(N)=S | 63.7
- N-N: C[N]C + [NH]C(N)=S | 59.6
- C-N: CN(C)[NH] + N[C]=S | 75.2
- C-N: CN(C)N[C]=S + [NH2] | 95.3
- C-H: [CH2]N(C)NC(N)=S + [H] | 95.6
- N-H: CN(C)[N]C(N)=S + [H] | 84.4
- N-H: CN(C)NC([NH])=S + [H] | 98.5

B(Cc1ccco1)c1ccccc1:

- C-B: [BH]c1ccccc1 + [CH2]c1ccco1 | 88.2
- C-C: [CH2]Bc1ccccc1 + [c]1ccco1 | 104.0
- C-B: [BH]Cc1ccco1 + [c]1ccccc1 | 119.4
- B-H: [B](Cc1ccco1)c1ccccc1 + [H] | 105.3
- C-H: B([CH]c1ccco1)c1ccccc1 + [H] | 74.8
- C-H: B(Cc1[c]cco1)c1ccccc1 + [H] | 119.7
- C-H: B(Cc1c[c]co1)c1ccccc1 + [H] | 119.8
- C-H: B(Cc1cc[c]o1)c1ccccc1 + [H] | 119.8
- C-H: B(Cc1ccco1)c1[c]cccc1 + [H] | 111.3
- C-H: B(Cc1ccco1)c1c[c]ccc1 + [H] | 112.4
- C-H: B(Cc1ccco1)c1cc[c]cc1 + [H] | 112.2

Oc1cccc(Cl)c1O:

- C-O: [OH] + Oc1[c]cccc1Cl | 114.0
- C-Cl: Oc1[c]cccc1O + [Cl] | 98.8
- C-O: Oc1[c]c(Cl)ccc1 + [OH] | 115.8
- O-H: [O]c1cccc(Cl)c1O + [H] | 83.2
- C-H: Oc1[c]ccc(Cl)c1O + [H] | 115.4
- C-H: Oc1c[c]cc(Cl)c1O + [H] | 113.6
- C-H: Oc1cc[c]c(Cl)c1O + [H] | 115.2
- O-H: [O]c1c(O)cccc1Cl + [H] | 82.0

COC(=O)CC(O)CC#N:

- C-O: [CH3] + N#CCC(O)CC([O])=O | 90.1
- C-O: C[O] + N#CCC(O)C[C]=O | 101.9
- C-C: CO[C]=O + [CH2]C(O)CC#N | 96.5
- C-C: [CH2]C(=O)OC + N#CC[CH]O | 86.3
- C-O: COC(=O)C[CH]CC#N + [OH] | 98.3
- C-C: COC(=O)C[CH]O + [CH2]C#N | 80.0
- C-C: [CH2]C(O)CC(=O)OC + [C]#N | 121.7
- C-H: [CH2]OC(=O)CC(O)CC#N + [H] | 99.5
- C-H: COC(=O)[CH]C(O)CC#N + [H] | 96.5
- C-H: COC(=O)C[C](O)CC#N + [H] | 93.9
- O-H: COC(=O)CC([O])CC#N + [H] | 109.2
- C-H: COC(=O)CC(O)[CH]C#N + [H] | 94.1